## Isomers of C10H11NO3 (calculated, isolated molecules, 298.15 K, machine-learned potential, ±0.03 eV)

isomer	relative enthalpy (eV)
Nc1ccc(CC(=O)C(=O)CO)cc1	0.000
O=C(CCO)C(=O)Cc1ccncc1	0.281
NCC(=O)C(=O)COc1ccccc1	0.717